Enthalpies of homolysis, calculated (isolated molecules, 298.15 K, machine-learned potential, ±1.9 kJ/mol):

FC(F)(F)c1ccns1:

bond,radicals formed,enthalpy of homolysis (kJ/mol)
C-F,[F] + F[C](F)c1ccns1,488
C-C,F[C](F)F + [c]1ccns1,464
C-H,FC(F)(F)c1[c]cns1 + [H],493
C-H,FC(F)(F)c1c[c]ns1 + [H],468

CC(C)(C)[N+](=O)[O-]:

bond,radicals formed,enthalpy of homolysis (kJ/mol)
C-C,[CH3] + C[C](C)[N+](=O)[O-],353
C-H,[CH2]C(C)(C)[N+](=O)[O-] + [H],431
C-N,C[C](C)C + O=[N+][O-],260